## Bond dissociation enthalpies, computed (gas phase, 298.15 K, some bonds left out, ±0.5 kcal/mol)

### CC(=O)NN1CCOC(Br)C1

{"bond": "C-Br", "radicals_formed": "CC(=O)NN1C[CH]OCC1 + [Br]", "bond_dissociation_enthalpy_kcal_per_mol": 70.8}
{"bond": "N-N", "radicals_formed": "CC([NH])=O + BrC1C[N]CCO1", "bond_dissociation_enthalpy_kcal_per_mol": 72.0}
{"bond": "C-N", "radicals_formed": "C[C]=O + [NH]N1CCOC(Br)C1", "bond_dissociation_enthalpy_kcal_per_mol": 76.4}
{"bond": "N-H", "radicals_formed": "CC(=O)[N]N1CCOC(Br)C1 + [H]", "bond_dissociation_enthalpy_kcal_per_mol": 85.9}
{"bond": "C-C", "radicals_formed": "[CH3] + O=[C]NN1CCOC(Br)C1", "bond_dissociation_enthalpy_kcal_per_mol": 87.6}
{"bond": "C-H", "radicals_formed": "CC(=O)NN1[CH]COC(Br)C1 + [H]", "bond_dissociation_enthalpy_kcal_per_mol": 94.5}
{"bond": "C-H", "radicals_formed": "[CH2]C(=O)NN1CCOC(Br)C1 + [H]", "bond_dissociation_enthalpy_kcal_per_mol": 98.0}
{"bond": "C-H", "radicals_formed": "CC(=O)NN1CCO[C](Br)C1 + [H]", "bond_dissociation_enthalpy_kcal_per_mol": 99.0}
{"bond": "C-H", "radicals_formed": "CC(=O)NN1C[CH]OC(Br)C1 + [H]", "bond_dissociation_enthalpy_kcal_per_mol": 99.1}

### CC(=O)NN1CCOC(C#N)C1

{"bond": "N-N", "radicals_formed": "CC([NH])=O + N#CC1C[N]CCO1", "bond_dissociation_enthalpy_kcal_per_mol": 72.5}
{"bond": "C-N", "radicals_formed": "C[C]=O + N#CC1CN([NH])CCO1", "bond_dissociation_enthalpy_kcal_per_mol": 77.3}
{"bond": "N-H", "radicals_formed": "CC(=O)[N]N1CCOC(C#N)C1 + [H]", "bond_dissociation_enthalpy_kcal_per_mol": 86.3}
{"bond": "C-C", "radicals_formed": "[CH3] + N#CC1CN(N[C]=O)CCO1", "bond_dissociation_enthalpy_kcal_per_mol": 87.9}
{"bond": "C-H", "radicals_formed": "CC(=O)NN1CCO[C](C#N)C1 + [H]", "bond_dissociation_enthalpy_kcal_per_mol": 89.5}
{"bond": "C-H", "radicals_formed": "CC(=O)NN1[CH]C(C#N)OCC1 + [H]", "bond_dissociation_enthalpy_kcal_per_mol": 94.9}
{"bond": "C-H", "radicals_formed": "CC(=O)NN1[CH]COC(C#N)C1 + [H]", "bond_dissociation_enthalpy_kcal_per_mol": 95.4}
{"bond": "C-H", "radicals_formed": "[CH2]C(=O)NN1CCOC(C#N)C1 + [H]", "bond_dissociation_enthalpy_kcal_per_mol": 98.5}
{"bond": "C-H", "radicals_formed": "CC(=O)NN1C[CH]OC(C#N)C1 + [H]", "bond_dissociation_enthalpy_kcal_per_mol": 99.0}
{"bond": "C-C", "radicals_formed": "CC(=O)NN1C[CH]OCC1 + [C]#N", "bond_dissociation_enthalpy_kcal_per_mol": 115.4}

### CC(=O)NN1CCOC(C(=O)O)C1

{"bond": "N-N", "radicals_formed": "CC([NH])=O + O=C(O)C1C[N]CCO1", "bond_dissociation_enthalpy_kcal_per_mol": 72.0}
{"bond": "C-N", "radicals_formed": "C[C]=O + [NH]N1CCOC(C(=O)O)C1", "bond_dissociation_enthalpy_kcal_per_mol": 76.3}
{"bond": "N-H", "radicals_formed": "CC(=O)[N]N1CCOC(C(=O)O)C1 + [H]", "bond_dissociation_enthalpy_kcal_per_mol": 85.5}
{"bond": "C-C", "radicals_formed": "[CH3] + O=[C]NN1CCOC(C(=O)O)C1", "bond_dissociation_enthalpy_kcal_per_mol": 88.7}
{"bond": "C-C", "radicals_formed": "CC(=O)NN1C[CH]OCC1 + O=[C]O", "bond_dissociation_enthalpy_kcal_per_mol": 89.3}
{"bond": "C-H", "radicals_formed": "CC(=O)NN1[CH]C(C(=O)O)OCC1 + [H]", "bond_dissociation_enthalpy_kcal_per_mol": 95.5}
{"bond": "C-H", "radicals_formed": "CC(=O)NN1[CH]COC(C(=O)O)C1 + [H]", "bond_dissociation_enthalpy_kcal_per_mol": 95.8}
{"bond": "C-H", "radicals_formed": "CC(=O)NN1C[CH]OC(C(=O)O)C1 + [H]", "bond_dissociation_enthalpy_kcal_per_mol": 98.8}
{"bond": "C-H", "radicals_formed": "[CH2]C(=O)NN1CCOC(C(=O)O)C1 + [H]", "bond_dissociation_enthalpy_kcal_per_mol": 100.4}
{"bond": "C-O", "radicals_formed": "CC(=O)NN1CCOC([C]=O)C1 + [OH]", "bond_dissociation_enthalpy_kcal_per_mol": 110.3}
{"bond": "O-H", "radicals_formed": "CC(=O)NN1CCOC(C([O])=O)C1 + [H]", "bond_dissociation_enthalpy_kcal_per_mol": 111.7}

### CC(=O)NN1CCOC(C(C)(C)C)C1

{"bond": "N-N", "radicals_formed": "CC([NH])=O + CC(C)(C)C1C[N]CCO1", "bond_dissociation_enthalpy_kcal_per_mol": 71.7}
{"bond": "C-N", "radicals_formed": "C[C]=O + CC(C)(C)C1CN([NH])CCO1", "bond_dissociation_enthalpy_kcal_per_mol": 76.3}
{"bond": "N-H", "radicals_formed": "CC(=O)[N]N1CCOC(C(C)(C)C)C1 + [H]", "bond_dissociation_enthalpy_kcal_per_mol": 84.4}
{"bond": "C-C", "radicals_formed": "CC(=O)NN1C[CH]OCC1 + C[C](C)C", "bond_dissociation_enthalpy_kcal_per_mol": 86.5}
{"bond": "C-C", "radicals_formed": "C[C](C)C1CN(NC(C)=O)CCO1 + [CH3]", "bond_dissociation_enthalpy_kcal_per_mol": 87.2}
{"bond": "C-C", "radicals_formed": "[CH3] + CC(C)(C)C1CN(N[C]=O)CCO1", "bond_dissociation_enthalpy_kcal_per_mol": 87.7}
{"bond": "C-H", "radicals_formed": "CC(=O)NN1[CH]C(C(C)(C)C)OCC1 + [H]", "bond_dissociation_enthalpy_kcal_per_mol": 94.4}
{"bond": "C-H", "radicals_formed": "CC(=O)NN1[CH]COC(C(C)(C)C)C1 + [H]", "bond_dissociation_enthalpy_kcal_per_mol": 94.9}
{"bond": "C-H", "radicals_formed": "CC(=O)NN1CCO[C](C(C)(C)C)C1 + [H]", "bond_dissociation_enthalpy_kcal_per_mol": 96.0}
{"bond": "C-H", "radicals_formed": "CC(=O)NN1C[CH]OC(C(C)(C)C)C1 + [H]", "bond_dissociation_enthalpy_kcal_per_mol": 97.2}
{"bond": "C-H", "radicals_formed": "[CH2]C(=O)NN1CCOC(C(C)(C)C)C1 + [H]", "bond_dissociation_enthalpy_kcal_per_mol": 98.3}
{"bond": "C-H", "radicals_formed": "[CH2]C(C)(C)C1CN(NC(C)=O)CCO1 + [H]", "bond_dissociation_enthalpy_kcal_per_mol": 102.0}

### CC(=O)NN1CCOC(C(C)=O)C1

{"bond": "N-N", "radicals_formed": "CC([NH])=O + CC(=O)C1C[N]CCO1", "bond_dissociation_enthalpy_kcal_per_mol": 71.4}
{"bond": "C-N", "radicals_formed": "C[C]=O + CC(=O)C1CN([NH])CCO1", "bond_dissociation_enthalpy_kcal_per_mol": 75.8}
{"bond": "C-C", "radicals_formed": "CC(=O)NN1C[CH]OCC1 + C[C]=O", "bond_dissociation_enthalpy_kcal_per_mol": 81.4}
{"bond": "N-H", "radicals_formed": "CC(=O)[N]N1CCOC(C(C)=O)C1 + [H]", "bond_dissociation_enthalpy_kcal_per_mol": 84.7}
{"bond": "C-C", "radicals_formed": "CC(=O)NN1CCOC([C]=O)C1 + [CH3]", "bond_dissociation_enthalpy_kcal_per_mol": 86.8}
{"bond": "C-C", "radicals_formed": "[CH3] + CC(=O)C1CN(N[C]=O)CCO1", "bond_dissociation_enthalpy_kcal_per_mol": 87.3}
{"bond": "C-H", "radicals_formed": "CC(=O)NN1[CH]C(C(C)=O)OCC1 + [H]", "bond_dissociation_enthalpy_kcal_per_mol": 94.5}
{"bond": "C-H", "radicals_formed": "[CH2]C(=O)C1CN(NC(C)=O)CCO1 + [H]", "bond_dissociation_enthalpy_kcal_per_mol": 95.6}
{"bond": "C-H", "radicals_formed": "CC(=O)NN1[CH]COC(C(C)=O)C1 + [H]", "bond_dissociation_enthalpy_kcal_per_mol": 96.0}
{"bond": "C-H", "radicals_formed": "CC(=O)NN1C[CH]OC(C(C)=O)C1 + [H]", "bond_dissociation_enthalpy_kcal_per_mol": 97.5}
{"bond": "C-H", "radicals_formed": "[CH2]C(=O)NN1CCOC(C(C)=O)C1 + [H]", "bond_dissociation_enthalpy_kcal_per_mol": 98.1}

### CC(=O)NN1CCOC(C)C1

{"bond": "N-N", "radicals_formed": "CC([NH])=O + CC1C[N]CCO1", "bond_dissociation_enthalpy_kcal_per_mol": 71.7}
{"bond": "C-N", "radicals_formed": "C[C]=O + CC1CN([NH])CCO1", "bond_dissociation_enthalpy_kcal_per_mol": 76.2}
{"bond": "N-H", "radicals_formed": "CC(=O)[N]N1CCOC(C)C1 + [H]", "bond_dissociation_enthalpy_kcal_per_mol": 84.6}
{"bond": "C-C", "radicals_formed": "[CH3] + CC1CN(N[C]=O)CCO1", "bond_dissociation_enthalpy_kcal_per_mol": 87.7}
{"bond": "C-C", "radicals_formed": "CC(=O)NN1C[CH]OCC1 + [CH3]", "bond_dissociation_enthalpy_kcal_per_mol": 90.9}
{"bond": "C-H", "radicals_formed": "CC(=O)NN1[CH]COC(C)C1 + [H]", "bond_dissociation_enthalpy_kcal_per_mol": 95.0}
{"bond": "C-H", "radicals_formed": "CC(=O)NN1[CH]C(C)OCC1 + [H]", "bond_dissociation_enthalpy_kcal_per_mol": 95.9}
{"bond": "C-H", "radicals_formed": "C[C]1CN(NC(C)=O)CCO1 + [H]", "bond_dissociation_enthalpy_kcal_per_mol": 96.0}
{"bond": "C-H", "radicals_formed": "CC(=O)NN1C[CH]OC(C)C1 + [H]", "bond_dissociation_enthalpy_kcal_per_mol": 97.2}
{"bond": "C-H", "radicals_formed": "[CH2]C(=O)NN1CCOC(C)C1 + [H]", "bond_dissociation_enthalpy_kcal_per_mol": 98.3}
{"bond": "C-H", "radicals_formed": "[CH2]C1CN(NC(C)=O)CCO1 + [H]", "bond_dissociation_enthalpy_kcal_per_mol": 103.0}

### CC(=O)NN1CCOC(CN)C1

{"bond": "N-N", "radicals_formed": "CC([NH])=O + NCC1C[N]CCO1", "bond_dissociation_enthalpy_kcal_per_mol": 71.6}
{"bond": "C-N", "radicals_formed": "C[C]=O + [NH]N1CCOC(CN)C1", "bond_dissociation_enthalpy_kcal_per_mol": 76.3}
{"bond": "C-C", "radicals_formed": "CC(=O)NN1C[CH]OCC1 + [CH2]N", "bond_dissociation_enthalpy_kcal_per_mol": 83.5}
{"bond": "N-H", "radicals_formed": "CC(=O)[N]N1CCOC(CN)C1 + [H]", "bond_dissociation_enthalpy_kcal_per_mol": 84.5}
{"bond": "C-N", "radicals_formed": "[CH2]C1CN(NC(C)=O)CCO1 + [NH2]", "bond_dissociation_enthalpy_kcal_per_mol": 87.2}
{"bond": "C-C", "radicals_formed": "[CH3] + NCC1CN(N[C]=O)CCO1", "bond_dissociation_enthalpy_kcal_per_mol": 87.8}
{"bond": "C-H", "radicals_formed": "CC(=O)NN1CCOC([CH]N)C1 + [H]", "bond_dissociation_enthalpy_kcal_per_mol": 91.9}
{"bond": "C-H", "radicals_formed": "CC(=O)NN1[CH]C(CN)OCC1 + [H]", "bond_dissociation_enthalpy_kcal_per_mol": 94.8}
{"bond": "C-H", "radicals_formed": "CC(=O)NN1[CH]COC(CN)C1 + [H]", "bond_dissociation_enthalpy_kcal_per_mol": 94.9}
{"bond": "C-H", "radicals_formed": "CC(=O)NN1CCO[C](CN)C1 + [H]", "bond_dissociation_enthalpy_kcal_per_mol": 96.9}
{"bond": "C-H", "radicals_formed": "CC(=O)NN1C[CH]OC(CN)C1 + [H]", "bond_dissociation_enthalpy_kcal_per_mol": 97.4}
{"bond": "C-H", "radicals_formed": "[CH2]C(=O)NN1CCOC(CN)C1 + [H]", "bond_dissociation_enthalpy_kcal_per_mol": 98.3}
{"bond": "N-H", "radicals_formed": "CC(=O)NN1CCOC(C[NH])C1 + [H]", "bond_dissociation_enthalpy_kcal_per_mol": 101.0}

### CC(=O)NN1CCOC(Cl)C1

{"bond": "N-N", "radicals_formed": "CC([NH])=O + ClC1C[N]CCO1", "bond_dissociation_enthalpy_kcal_per_mol": 71.8}
{"bond": "C-N", "radicals_formed": "C[C]=O + [NH]N1CCOC(Cl)C1", "bond_dissociation_enthalpy_kcal_per_mol": 76.3}
{"bond": "C-Cl", "radicals_formed": "CC(=O)NN1C[CH]OCC1 + [Cl]", "bond_dissociation_enthalpy_kcal_per_mol": 84.8}
{"bond": "N-H", "radicals_formed": "CC(=O)[N]N1CCOC(Cl)C1 + [H]", "bond_dissociation_enthalpy_kcal_per_mol": 85.3}
{"bond": "C-C", "radicals_formed": "[CH3] + O=[C]NN1CCOC(Cl)C1", "bond_dissociation_enthalpy_kcal_per_mol": 87.5}
{"bond": "C-H", "radicals_formed": "CC(=O)NN1[CH]COC(Cl)C1 + [H]", "bond_dissociation_enthalpy_kcal_per_mol": 94.5}
{"bond": "C-H", "radicals_formed": "CC(=O)NN1CCO[C](Cl)C1 + [H]", "bond_dissociation_enthalpy_kcal_per_mol": 97.3}
{"bond": "C-H", "radicals_formed": "[CH2]C(=O)NN1CCOC(Cl)C1 + [H]", "bond_dissociation_enthalpy_kcal_per_mol": 98.7}
{"bond": "C-H", "radicals_formed": "CC(=O)NN1C[CH]OC(Cl)C1 + [H]", "bond_dissociation_enthalpy_kcal_per_mol": 99.0}